Bond dissociation enthalpy by substituent (computed, gas phase, 298.15 K, ±0.02 eV):

{"substituent": "cyano", "molecule": "N#CCCB(O)O", "product": "[CH2]C#N + [CH2]B(O)O", "bond_dissociation_enthalpy_ev": 3.444}
{"substituent": "H", "molecule": "CCB(O)O", "product": "[CH3] + [CH2]B(O)O", "bond_dissociation_enthalpy_ev": 3.657}
{"substituent": "fluoromethyl", "molecule": "OB(O)CCCF", "product": "[CH2]B(O)O + [CH2]CF", "bond_dissociation_enthalpy_ev": 3.754}
{"substituent": "acetoxy", "molecule": "CC(=O)OCCB(O)O", "product": "[CH2]OC(C)=O + [CH2]B(O)O", "bond_dissociation_enthalpy_ev": 3.765}
{"substituent": "nitro", "molecule": "O=[N+]([O-])CCB(O)O", "product": "[CH2][N+](=O)[O-] + [CH2]B(O)O", "bond_dissociation_enthalpy_ev": 3.816}
{"substituent": "methoxymethyl", "molecule": "COCCCB(O)O", "product": "[CH2]COC + [CH2]B(O)O", "bond_dissociation_enthalpy_ev": 3.836}
{"substituent": "fluoro", "molecule": "OB(O)CCF", "product": "[CH2]B(O)O + [CH2]F", "bond_dissociation_enthalpy_ev": 3.870}

{"substituent": "ethynyl", "molecule": "C#CCN(C)C(=O)CC#N", "product": "C#C[CH]N(C)C(=O)CC#N + [H]", "bond_dissociation_enthalpy_ev": 3.590}
{"substituent": "vinyl", "molecule": "C=CCN(C)C(=O)CC#N", "product": "C=C[CH]N(C)C(=O)CC#N + [H]", "bond_dissociation_enthalpy_ev": 3.626}
{"substituent": "cyano", "molecule": "CN(CC#N)C(=O)CC#N", "product": "CN([CH]C#N)C(=O)CC#N + [H]", "bond_dissociation_enthalpy_ev": 3.699}
{"substituent": "acetyl", "molecule": "CC(=O)CN(C)C(=O)CC#N", "product": "CC(=O)[CH]N(C)C(=O)CC#N + [H]", "bond_dissociation_enthalpy_ev": 3.728}
{"substituent": "4-methylphenyl", "molecule": "Cc1ccc(CN(C)C(=O)CC#N)cc1", "product": "Cc1ccc([CH]N(C)C(=O)CC#N)cc1 + [H]", "bond_dissociation_enthalpy_ev": 3.767}
{"substituent": "carbamoyl", "molecule": "CN(CC(N)=O)C(=O)CC#N", "product": "CN([CH]C(N)=O)C(=O)CC#N + [H]", "bond_dissociation_enthalpy_ev": 3.901}
{"substituent": "amino", "molecule": "CN(CN)C(=O)CC#N", "product": "CN([CH]N)C(=O)CC#N + [H]", "bond_dissociation_enthalpy_ev": 3.947}
{"substituent": "dimethylamino", "molecule": "CN(C)CN(C)C(=O)CC#N", "product": "CN(C)[CH]N(C)C(=O)CC#N + [H]", "bond_dissociation_enthalpy_ev": 3.960}
{"substituent": "methyl", "molecule": "CCN(C)C(=O)CC#N", "product": "C[CH]N(C)C(=O)CC#N + [H]", "bond_dissociation_enthalpy_ev": 4.057}
{"substituent": "cyclopropyl", "molecule": "CN(CC1CC1)C(=O)CC#N", "product": "CN([CH]C1CC1)C(=O)CC#N + [H]", "bond_dissociation_enthalpy_ev": 4.059}
{"substituent": "isopropyl", "molecule": "CC(C)CN(C)C(=O)CC#N", "product": "CC(C)[CH]N(C)C(=O)CC#N + [H]", "bond_dissociation_enthalpy_ev": 4.087}
{"substituent": "aminomethyl", "molecule": "CN(CCN)C(=O)CC#N", "product": "CN([CH]CN)C(=O)CC#N + [H]", "bond_dissociation_enthalpy_ev": 4.087}
{"substituent": "hydroxymethyl", "molecule": "CN(CCO)C(=O)CC#N", "product": "CN([CH]CO)C(=O)CC#N + [H]", "bond_dissociation_enthalpy_ev": 4.101}
{"substituent": "benzyl", "molecule": "CN(CCc1ccccc1)C(=O)CC#N", "product": "CN([CH]Cc1ccccc1)C(=O)CC#N + [H]", "bond_dissociation_enthalpy_ev": 4.170}
{"substituent": "methylsulfonyl", "molecule": "CN(CS(C)(=O)=O)C(=O)CC#N", "product": "CN([CH]S(C)(=O)=O)C(=O)CC#N + [H]", "bond_dissociation_enthalpy_ev": 4.191}
{"substituent": "chloro", "molecule": "CN(CCl)C(=O)CC#N", "product": "CN([CH]Cl)C(=O)CC#N + [H]", "bond_dissociation_enthalpy_ev": 4.204}
{"substituent": "bromo", "molecule": "CN(CBr)C(=O)CC#N", "product": "CN([CH]Br)C(=O)CC#N + [H]", "bond_dissociation_enthalpy_ev": 4.258}
{"substituent": "tert-butyl", "molecule": "CN(CC(C)(C)C)C(=O)CC#N", "product": "CN([CH]C(C)(C)C)C(=O)CC#N + [H]", "bond_dissociation_enthalpy_ev": 4.268}
{"substituent": "acetoxy", "molecule": "CC(=O)OCN(C)C(=O)CC#N", "product": "CC(=O)O[CH]N(C)C(=O)CC#N + [H]", "bond_dissociation_enthalpy_ev": 4.280}
{"substituent": "fluoro", "molecule": "CN(CF)C(=O)CC#N", "product": "CN([CH]F)C(=O)CC#N + [H]", "bond_dissociation_enthalpy_ev": 4.312}

{"substituent": "amino", "molecule": "NCC(N)CN", "product": "[NH]CC(N)CN + [H]", "bond_dissociation_enthalpy_ev": 4.302}
{"substituent": "H", "molecule": "NCCCN", "product": "[NH]CCCN + [H]", "bond_dissociation_enthalpy_ev": 4.307}
{"substituent": "ethynyl", "molecule": "C#CC(CN)CN", "product": "C#CC(C[NH])CN + [H]", "bond_dissociation_enthalpy_ev": 4.308}
{"substituent": "cyclopropyl", "molecule": "NCC(CN)C1CC1", "product": "[NH]CC(CN)C1CC1 + [H]", "bond_dissociation_enthalpy_ev": 4.316}
{"substituent": "aminomethyl", "molecule": "NCC(CN)CN", "product": "[NH]CC(CN)CN + [H]", "bond_dissociation_enthalpy_ev": 4.331}
{"substituent": "4-nitrophenyl", "molecule": "NCC(CN)c1ccc([N+](=O)[O-])cc1", "product": "[NH]CC(CN)c1ccc([N+](=O)[O-])cc1 + [H]", "bond_dissociation_enthalpy_ev": 4.339}
{"substituent": "hydroxy", "molecule": "NCC(O)CN", "product": "[NH]CC(O)CN + [H]", "bond_dissociation_enthalpy_ev": 4.352}
{"substituent": "cyano", "molecule": "N#CC(CN)CN", "product": "N#CC(C[NH])CN + [H]", "bond_dissociation_enthalpy_ev": 4.353}